# Computed electron affinities of radicals (gas phase, 298.15 K, machine-learned potential, ±0.5 kcal/mol)

radical	anion	electron affinity (kcal/mol)
CC(C)CC#CCC[O]	CC(C)CC#CCC[O-]	46.9